## Enthalpies of homolysis (computed, gas phase, 298.15 K, some bonds left out, from a machine-learned potential, ±2 kJ/mol)

### CN(CO)c1cnon1

| bond | radicals formed | enthalpy of homolysis (kJ/mol) |
| --- | --- | --- |
| C-N | methyl radical, [CH3] + OC[N]c1cnon1 | 327.3 |
| C-N | C[N]c1cnon1 + [CH2]O | 328.0 |
| C-O | [CH2]N(C)c1cnon1 + hydroxyl radical, [OH] | 385.0 |
| C-N | C[N]CO + [c]1cnon1 | 447.7 |
| C-H | [CH2]N(CO)c1cnon1 + hydrogen atom, [H] | 394.5 |
| C-H | CN([CH]O)c1cnon1 + hydrogen atom, [H] | 402.9 |
| O-H | CN(C[O])c1cnon1 + hydrogen atom, [H] | 453.1 |
| C-H | CN(CO)c1[c]non1 + hydrogen atom, [H] | 496.9 |

### CN(CO)c1nncs1

| bond | radicals formed | enthalpy of homolysis (kJ/mol) |
| --- | --- | --- |
| C-N | methyl radical, [CH3] + OC[N]c1nncs1 | 320.1 |
| C-N | C[N]c1nncs1 + [CH2]O | 325.1 |
| C-O | [CH2]N(C)c1nncs1 + hydroxyl radical, [OH] | 383.8 |
| C-N | C[N]CO + [c]1nncs1 | 436.9 |
| C-H | [CH2]N(CO)c1nncs1 + hydrogen atom, [H] | 388.7 |
| C-H | CN([CH]O)c1nncs1 + hydrogen atom, [H] | 390.1 |
| O-H | CN(C[O])c1nncs1 + hydrogen atom, [H] | 453.6 |
| C-H | CN(CO)c1nn[c]s1 + hydrogen atom, [H] | 474.1 |

### CN(COC(=O)Oc1nnno1)C[Si](C)(C)C

| bond | radicals formed | enthalpy of homolysis (kJ/mol) |
| --- | --- | --- |
| C-N | methyl radical, [CH3] + C[Si](C)(C)C[N]COC(=O)Oc1nnno1 | 321.0 |
| C-N | C[N]C[Si](C)(C)C + [CH2]OC(=O)Oc1nnno1 | 349.4 |
| C-O | [CH2]N(C)C[Si](C)(C)C + [O]C(=O)Oc1nnno1 | 383.6 |
| C-O | CN(C[O])C[Si](C)(C)C + O=[C]Oc1nnno1 | 435.2 |
| C-O | CN(CO[C]=O)C[Si](C)(C)C + [O]c1nnno1 | 329.8 |
| C-N | C[N]COC(=O)Oc1nnno1 + [CH2][Si](C)(C)C | 330.8 |
| C-Si | [CH2]N(C)COC(=O)Oc1nnno1 + C[Si](C)C | 356.2 |
| C-Si | CN(COC(=O)Oc1nnno1)C[Si](C)C + methyl radical, [CH3] | 389.9 |
| C-H | [CH2]N(COC(=O)Oc1nnno1)C[Si](C)(C)C + hydrogen atom, [H] | 396.0 |
| C-H | CN([CH]OC(=O)Oc1nnno1)C[Si](C)(C)C + hydrogen atom, [H] | 410.2 |
| C-H | CN([CH][Si](C)(C)C)COC(=O)Oc1nnno1 + hydrogen atom, [H] | 370.5 |
| C-H | [CH2][Si](C)(C)CN(C)COC(=O)Oc1nnno1 + hydrogen atom, [H] | 421.0 |

### CN(COC(F)(F)F)c1cnc(C=NO)[nH]1

| bond | radicals formed | enthalpy of homolysis (kJ/mol) |
| --- | --- | --- |
| C-N | methyl radical, [CH3] + ON=Cc1ncc([N]COC(F)(F)F)[nH]1 | 265.9 |
| C-N | C[N]c1cnc(C=NO)[nH]1 + [CH2]OC(F)(F)F | 280.9 |
| C-O | [CH2]N(C)c1cnc(C=NO)[nH]1 + [O]C(F)(F)F | 386.7 |
| C-F | CN(CO[C](F)F)c1cnc(C=NO)[nH]1 + fluorine atom, [F] | 540.9 |
| C-N | C[N]COC(F)(F)F + ON=Cc1nc[c][nH]1 | 437.6 |
| C-C | CN(COC(F)(F)F)c1cn[c][nH]1 + [CH]=NO | 501.2 |
| N-O | CN(COC(F)(F)F)c1cnc(C=[N])[nH]1 + hydroxyl radical, [OH] | 271.3 |
| C-H | [CH2]N(COC(F)(F)F)c1cnc(C=NO)[nH]1 + hydrogen atom, [H] | 394.8 |
| C-H | CN([CH]OC(F)(F)F)c1cnc(C=NO)[nH]1 + hydrogen atom, [H] | 400.0 |
| C-H | CN(COC(F)(F)F)c1[c]nc(C=NO)[nH]1 + hydrogen atom, [H] | 492.2 |
| C-H | CN(COC(F)(F)F)c1cnc([C]=NO)[nH]1 + hydrogen atom, [H] | 456.9 |
| O-H | CN(COC(F)(F)F)c1cnc(C=N[O])[nH]1 + hydrogen atom, [H] | 353.7 |
| N-H | CN(COC(F)(F)F)C1=CN=C(C=NO)[N]1 + hydrogen atom, [H] | 342.6 |